## Reaction energies (computed, isolated molecules, 298.15 K, machine-learned potential, ±0.6 kcal/mol)

reaction                                                    type                          heat of reaction (kcal/mol)  Gibbs energy of reaction (kcal/mol)
O=C(O)C(=O)CS + CO (methanol) = COC(=O)C(=O)CS + O (water)  esterification with methanol  -3.3                         -2.4